**Bond strengths (calculated, isolated molecules, 298.15 K, from a machine-learned potential, ±0.5 kcal/mol)**

C#CCOC(=O)NCC#N

bond: radicals formed, bond dissociation enthalpy (kcal/mol)
C-O: C#C[CH2] + N#CCNC([O])=O, 76.4
C-H: C#CCOC(=O)N[CH]C#N + [H], 85.0
C-N: C#CCOC([NH])=O + [CH2]C#N, 85.5
C-H: C#C[CH]OC(=O)NCC#N + [H], 87.6
C-O: C#CC[O] + N#CCN[C]=O, 100.5
C-N: C#CCO[C]=O + N#CC[NH], 101.7
N-H: C#CCOC(=O)[N]CC#N + [H], 109.5
C-C: C#CCOC(=O)N[CH2] + [C]#N, 110.2
C-C: [C]#C + [CH2]OC(=O)NCC#N, 121.3
C-H: [C]#CCOC(=O)NCC#N + [H], 133.7

O=C(O)c1cc[nH]c(=O)c1

N-H: O=C1C=C(C(=O)O)C=C[N]1 + [H], 97.0
C-C: O=[C]O + O=c1c[c]cc[nH]1, 103.3
C-O: O=[C]c1cc[nH]c(=O)c1 + [OH], 109.9
O-H: [O]C(=O)c1cc[nH]c(=O)c1 + [H], 110.6
C-H: O=C(O)c1c[c][nH]c(=O)c1 + [H], 113.8
C-H: O=C(O)c1[c]c(=O)[nH]cc1 + [H], 117.1
C-H: O=C(O)c1[c]c[nH]c(=O)c1 + [H], 118.6

CC(=O)CC(=O)OCC(C)C

C-C: C[C]=O + [CH2]C(=O)OCC(C)C, 78.2
C-C: [CH3] + CC(C)COC(=O)C[C]=O, 84.8
C-C: [CH2]C(C)=O + CC(C)CO[C]=O, 85.8
C-C: C[CH]COC(=O)CC(C)=O + [CH3], 88.6
C-C: [CH2]OC(=O)CC(C)=O + C[CH]C, 88.9
C-O: CC(=O)CC([O])=O + [CH2]C(C)C, 91.3
C-H: CC(=O)[CH]C(=O)OCC(C)C + [H], 92.1
C-H: [CH2]C(=O)CC(=O)OCC(C)C + [H], 96.0
C-H: C[C](C)COC(=O)CC(C)=O + [H], 96.9
C-H: CC(=O)CC(=O)O[CH]C(C)C + [H], 98.8
C-O: CC(=O)C[C]=O + CC(C)C[O], 99.8
C-H: [CH2]C(C)COC(=O)CC(C)=O + [H], 101.9

Brc1cnc(Cc2ccccc2)cn1

C-Br: [Br] + [c]1cnc(Cc2ccccc2)cn1, 77.3
C-H: Brc1cnc([CH]c2ccccc2)cn1 + [H], 81.2
C-C: Brc1cn[c]cn1 + [CH2]c1ccccc1, 89.0
C-C: [CH2]c1cnc(Br)cn1 + [c]1ccccc1, 91.3
C-H: Brc1cnc(Cc2ccccc2)[c]n1 + [H], 108.0
C-H: Brc1[c]nc(Cc2ccccc2)cn1 + [H], 108.5
C-H: Brc1cnc(Cc2[c]cccc2)cn1 + [H], 112.6
C-H: Brc1cnc(Cc2c[c]ccc2)cn1 + [H], 112.7
C-H: Brc1cnc(Cc2cc[c]cc2)cn1 + [H], 113.0